# Calculated reaction energies (gas phase, 298.15 K, ±2 to 4 kJ/mol)

{"reaction": "COc1ccc(-c2c[nH]c3ccccc23)cc1[N+](=O)[O-] + water, O ⇌ COc1ccc(-c2c[nH]c3ccccc23)cc1 + nitric acid, O[N+](=O)[O-]", "reaction_enthalpy_kj_per_mol": 107, "gibbs_energy_of_reaction_kj_per_mol": 100}
{"reaction": "ClCOc1ccc(-c2c[nH]c3ccccc23)cc1 + hydrogen chloride, Cl ⇌ COc1ccc(-c2c[nH]c3ccccc23)cc1 + chlorine, ClCl", "reaction_enthalpy_kj_per_mol": 127, "gibbs_energy_of_reaction_kj_per_mol": 123}
{"reaction": "COc1ccc(-c2c[nH]c3cccc([N+](=O)[O-])c23)cc1 + water, O ⇌ COc1ccc(-c2c[nH]c3ccccc23)cc1 + nitric acid, O[N+](=O)[O-]", "reaction_enthalpy_kj_per_mol": 113, "gibbs_energy_of_reaction_kj_per_mol": 106}
{"reaction": "COc1ccc(-c2c[nH]c3cccc(Cl)c23)cc1 + hydrogen chloride, Cl ⇌ COc1ccc(-c2c[nH]c3ccccc23)cc1 + chlorine, ClCl", "reaction_enthalpy_kj_per_mol": 116, "gibbs_energy_of_reaction_kj_per_mol": 113}
{"reaction": "COc1ccc(-c2c[nH]c3ccccc23)c(Cl)c1 + hydrogen chloride, Cl ⇌ COc1ccc(-c2c[nH]c3ccccc23)cc1 + chlorine, ClCl", "reaction_enthalpy_kj_per_mol": 119, "gibbs_energy_of_reaction_kj_per_mol": 116}
{"reaction": "OCc1nc(F)co1 ⇌ O=Cc1nc(F)co1 + hydrogen, [H][H]", "reaction_enthalpy_kj_per_mol": 83, "gibbs_energy_of_reaction_kj_per_mol": 49}
{"reaction": "CN=Cc1nc(F)co1 + water, O ⇌ O=Cc1nc(F)co1 + methylamine, CN", "reaction_enthalpy_kj_per_mol": 33, "gibbs_energy_of_reaction_kj_per_mol": 28}
{"reaction": "COC(O)c1nc(F)co1 ⇌ O=Cc1nc(F)co1 + methanol, CO", "reaction_enthalpy_kj_per_mol": 50, "gibbs_energy_of_reaction_kj_per_mol": -2}
{"reaction": "O=Cc1nc(F)c(Cl)o1 + hydrogen chloride, Cl ⇌ O=Cc1nc(F)co1 + chlorine, ClCl", "reaction_enthalpy_kj_per_mol": 99, "gibbs_energy_of_reaction_kj_per_mol": 97}
{"reaction": "O=C(O)c1nc(F)co1 + water, O ⇌ O=Cc1nc(F)co1 + hydrogen peroxide, OO", "reaction_enthalpy_kj_per_mol": 355, "gibbs_energy_of_reaction_kj_per_mol": 349}
{"reaction": "O=Cc1nc(F)c([N+](=O)[O-])o1 + water, O ⇌ O=Cc1nc(F)co1 + nitric acid, O[N+](=O)[O-]", "reaction_enthalpy_kj_per_mol": 74, "gibbs_energy_of_reaction_kj_per_mol": 69}
{"reaction": "OC(O)c1nc(F)co1 ⇌ O=Cc1nc(F)co1 + water, O", "reaction_enthalpy_kj_per_mol": 28, "gibbs_energy_of_reaction_kj_per_mol": -18}
{"reaction": "formaldehyde, C=O + Cc1nc(F)co1 ⇌ O=Cc1nc(F)co1 + methane, C", "reaction_enthalpy_kj_per_mol": -19, "gibbs_energy_of_reaction_kj_per_mol": -12}
{"reaction": "N#CC(Cl)CC=S + hydrogen chloride, Cl ⇌ N#CCCC=S + chlorine, ClCl", "reaction_enthalpy_kj_per_mol": 96, "gibbs_energy_of_reaction_kj_per_mol": 94}
{"reaction": "N#CCC(Cl)C=S + hydrogen chloride, Cl ⇌ N#CCCC=S + chlorine, ClCl", "reaction_enthalpy_kj_per_mol": 114, "gibbs_energy_of_reaction_kj_per_mol": 111}
{"reaction": "hydrogen cyanide, C#N + CCCC=S ⇌ N#CCCC=S + methane, C", "reaction_enthalpy_kj_per_mol": -35, "gibbs_energy_of_reaction_kj_per_mol": -32}
{"reaction": "NC(=O)CCC=S ⇌ N#CCCC=S + water, O", "reaction_enthalpy_kj_per_mol": 78, "gibbs_energy_of_reaction_kj_per_mol": 33}
{"reaction": "acetonitrile, CC#N + CCC=S ⇌ N#CCCC=S + methane, C", "reaction_enthalpy_kj_per_mol": -1, "gibbs_energy_of_reaction_kj_per_mol": 4}
{"reaction": "C=C1CCC(N)CNC1 + water, O ⇌ NC1CCC(CO)CNC1", "reaction_enthalpy_kj_per_mol": -22, "gibbs_energy_of_reaction_kj_per_mol": 27}
{"reaction": "CC1CCC(N)CNC1 + methanol, CO ⇌ NC1CCC(CO)CNC1 + methane, C", "reaction_enthalpy_kj_per_mol": -25, "gibbs_energy_of_reaction_kj_per_mol": -14}
{"reaction": "NC1CCC(C=O)CNC1 + hydrogen, [H][H] ⇌ NC1CCC(CO)CNC1", "reaction_enthalpy_kj_per_mol": -73, "gibbs_energy_of_reaction_kj_per_mol": -32}
{"reaction": "NC1CCC(CO)CNC1Cl + hydrogen chloride, Cl ⇌ NC1CCC(CO)CNC1 + chlorine, ClCl", "reaction_enthalpy_kj_per_mol": 135, "gibbs_energy_of_reaction_kj_per_mol": 135}
{"reaction": "NC1CCC(Cl)(CO)CNC1 + hydrogen chloride, Cl ⇌ NC1CCC(CO)CNC1 + chlorine, ClCl", "reaction_enthalpy_kj_per_mol": 143, "gibbs_energy_of_reaction_kj_per_mol": 142}